Computed bonds broken and formed (gas phase, 298.15 K, bond dissociation enthalpies in kJ/mol, machine-learned potential, ±1.9 kJ/mol):

ClCc1cccs1 (2-chloromethylthiophene) + F (hydrogen fluoride) -> Fc1cccs1 (2-fluorothiophene) + CCl (chloromethane): ΔH 76.2 kJ/mol
  broken: C-C in ClCc1cccs1 (2-chloromethylthiophene) 439.8, F-H in F (hydrogen fluoride) 570.3
  formed: C-F in Fc1cccs1 (2-fluorothiophene) 519.1, C-H in CCl (chloromethane) 414.8